Conformers (computed, gas phase, atoms numbered as in the SMILES, hydrogens last, from a machine-learned potential, ±0.4 kJ/mol)

C1CC[C@]23CCNCC[C@H]2CSC[C@@H]3NC1:

{"conformer": "1", "shape": "differs in other angles", "delta_e_kj_per_mol": 0.0}
{"conformer": "2", "shape": "C3 on C4 axial; C5 on C4 equatorial; C9 on C10 axial; N15 on C14 equatorial", "delta_e_kj_per_mol": 10.6}
{"conformer": "3", "shape": "C3 on C4 axial; C5 on C4 equatorial; C9 on C10 axial; N15 on C14 equatorial", "delta_e_kj_per_mol": 25.4}
{"conformer": "4", "shape": "differs in other angles", "delta_e_kj_per_mol": 30.1}
{"conformer": "5", "shape": "differs in other angles", "delta_e_kj_per_mol": 37.8}

O=C(O)[C@H](O)c1ccn(CC[N+](=O)[O-])c1:

{"conformer": "1", "shape": "O1-C2-O3-H16 2°; O1-C2-C4-O5 8°; C2-C4-O5-H18 -5°; C2-C4-C6-C7 -70°; C8-N9-C10-C11 90°; hydrogen bond O5-H···O1 2.04 Å", "delta_e_kj_per_mol": 0.0}
{"conformer": "2", "shape": "O1-C2-O3-H16 2°; O1-C2-C4-O5 11°; C2-C4-O5-H18 -9°; C2-C4-C6-C7 -66°; C8-N9-C10-C11 -88°; hydrogen bond O5-H···O1 2.05 Å", "delta_e_kj_per_mol": 0.3}
{"conformer": "3", "shape": "O1-C2-O3-H16 4°; O1-C2-C4-O5 12°; C2-C4-O5-H18 -11°; C2-C4-C6-C7 103°; C8-N9-C10-C11 -84°; hydrogen bond O5-H···O1 2.06 Å", "delta_e_kj_per_mol": 3.1}
{"conformer": "4", "shape": "O1-C2-O3-H16 1°; O1-C2-C4-O5 12°; C2-C4-O5-H18 -9°; C2-C4-C6-C7 64°; C8-N9-C10-C11 -85°; hydrogen bond O5-H···O1 2.06 Å", "delta_e_kj_per_mol": 3.3}
{"conformer": "5", "shape": "O1-C2-O3-H16 2°; O1-C2-C4-O5 12°; C2-C4-O5-H18 -9°; C2-C4-C6-C7 63°; C8-N9-C10-C11 -91°; hydrogen bond O5-H···O1 2.06 Å", "delta_e_kj_per_mol": 3.6}

CCCNC(=O)c1cccc(C(N)=O)c1:

{"conformer": "1", "shape": "C1-C2-C3-N4 -179°; C2-C3-N4-C5 79°; C3-N4-C5-O6 4°; N4-C5-C7-C8 159°; C10-C11-C12-N13 18°", "delta_e_kj_per_mol": 0.0}
{"conformer": "2", "shape": "C1-C2-C3-N4 62°; C2-C3-N4-C5 78°; C3-N4-C5-O6 4°; N4-C5-C7-C8 -22°; C10-C11-C12-N13 -165°", "delta_e_kj_per_mol": 0.2}
{"conformer": "3", "shape": "C1-C2-C3-N4 178°; C2-C3-N4-C5 -85°; C3-N4-C5-O6 -2°; N4-C5-C7-C8 158°; C10-C11-C12-N13 18°", "delta_e_kj_per_mol": 0.5}
{"conformer": "4", "shape": "C1-C2-C3-N4 179°; C2-C3-N4-C5 -86°; C3-N4-C5-O6 -1°; N4-C5-C7-C8 -25°; C10-C11-C12-N13 -165°", "delta_e_kj_per_mol": 0.8}
{"conformer": "5", "shape": "C1-C2-C3-N4 179°; C2-C3-N4-C5 -79°; C3-N4-C5-O6 -3°; N4-C5-C7-C8 -163°; C10-C11-C12-N13 17°", "delta_e_kj_per_mol": 0.9}

C#Cc1cnc(C(=O)Nc2nccnc2OCC)nc1:

{"conformer": "1", "shape": "N5-C6-C7-O8 0°; C6-C7-N9-C10 180°; C7-N9-C10-N11 0°; N14-C15-O16-C17 0°; C15-O16-C17-C18 -180°; hydrogen bond N9-H···N19 2.11 Å", "delta_e_kj_per_mol": 0.0}
{"conformer": "2", "shape": "N5-C6-C7-O8 0°; C6-C7-N9-C10 -179°; C7-N9-C10-N11 0°; N14-C15-O16-C17 2°; C15-O16-C17-C18 81°; hydrogen bond N9-H···N19 2.11 Å", "delta_e_kj_per_mol": 1.9}
{"conformer": "3", "shape": "N5-C6-C7-O8 -69°; C6-C7-N9-C10 -12°; C7-N9-C10-N11 -10°; N14-C15-O16-C17 -1°; C15-O16-C17-C18 -179°", "delta_e_kj_per_mol": 3.9}
{"conformer": "4", "shape": "N5-C6-C7-O8 -65°; C6-C7-N9-C10 -14°; C7-N9-C10-N11 -12°; N14-C15-O16-C17 -2°; C15-O16-C17-C18 -81°", "delta_e_kj_per_mol": 5.7}

N[C@H](C(=O)OCBr)C1CC1:

{"conformer": "1", "shape": "H11-N1-C2-C3 37°; N1-C2-C3-O4 -16°; C2-C3-O5-C6 -179°; C3-O5-C6-Br7 85°; N1-C2-C8-C9 -39°", "delta_e_kj_per_mol": 0.0}
{"conformer": "2", "shape": "H11-N1-C2-C3 -57°; N1-C2-C3-O4 -31°; C2-C3-O5-C6 178°; C3-O5-C6-Br7 -84°; N1-C2-C8-C9 82°", "delta_e_kj_per_mol": 1.3}
{"conformer": "3", "shape": "H11-N1-C2-C3 -59°; N1-C2-C3-O4 -27°; C2-C3-O5-C6 179°; C3-O5-C6-Br7 87°; N1-C2-C8-C9 -152°", "delta_e_kj_per_mol": 2.0}
{"conformer": "4", "shape": "H11-N1-C2-C3 -72°; N1-C2-C3-O4 151°; C2-C3-O5-C6 -179°; C3-O5-C6-Br7 -86°; N1-C2-C8-C9 -39°", "delta_e_kj_per_mol": 5.8}
{"conformer": "5", "shape": "H11-N1-C2-C3 45°; N1-C2-C3-O4 -36°; C2-C3-O5-C6 175°; C3-O5-C6-Br7 -179°; N1-C2-C8-C9 -155°", "delta_e_kj_per_mol": 9.0}